Relaxed molecules, calculated positions (Å). Atoms in the order of the SMILES, hydrogens last

{"atoms": ["C", "C", "C", "C", "C", "O", "C", "C", "C", "O", "O", "H", "H", "H", "H", "H", "H", "H", "H", "H", "H"],
 "positions": [[-1.105, 1.009, -2.513], [0.111, 0.888, -1.716], [1.107, 0.735, -1.046], [2.305, 0.611, -0.289], [2.603, -0.229, 0.722], [1.89, -1.198, 1.325], [0.539, -1.409, 0.917], [-0.366, -0.352, 1.522], [-1.744, -0.405, 0.933], [-2.106, -1.141, 0.051], [-2.567, 0.494, 1.508], [-1.822, 0.246, -2.219], [-0.884, 0.885, -3.572], [-1.564, 1.987, -2.375], [3.11, 1.282, -0.553], [3.584, -0.166, 1.171], [0.281, -2.396, 1.29], [0.461, -1.413, -0.166], [0.03, 0.645, 1.332], [-0.44, -0.467, 2.603], [-3.423, 0.394, 1.075]]}

Bonds of each atom but hydrogen, with their lengths:
C1: C2 1.459, H12 1.088, H13 1.089, H14 1.089
C2: C1 1.459, C3 1.210
C3: C2 1.210, C4 1.423
C4: C3 1.423, C5 1.348, H15 1.081
C5: C4 1.348, O6 1.346, H16 1.081
O6: C5 1.346, C7 1.427
C7: O6 1.427, C8 1.517, H17 1.086, H18 1.086
C8: C7 1.517, C9 1.500, H19 1.089, H20 1.090
C9: C8 1.500, O10 1.204, O11 1.348
O10: C9 1.204
O11: C9 1.348, H21 0.964

Double bonds: C4=C5, C9=O10
Triple bond: C2#C3

SMILES: CC#C/C=C\OCCC(=O)O

---

{"atoms": ["N", "N", "N", "C", "C", "B", "O", "O", "H", "H", "H", "H", "H", "H"],
 "positions": [[0.266, 2.298, 2.28], [0.5, 1.959, 1.221], [0.875, 1.618, 0.099], [-0.219, 1.121, -0.766], [-0.831, -0.164, -0.219], [0.224, -1.337, -0.142], [0.981, -1.576, -1.247], [0.409, -2.138, 0.948], [-0.97, 1.906, -0.884], [0.246, 0.94, -1.73], [-1.639, -0.468, -0.892], [-1.302, 0.035, 0.748], [1.599, -2.297, -1.108], [-0.139, -1.898, 1.694]]}

Bonds of each atom but hydrogen, with their lengths:
N1: N2 1.136
N2: N1 1.136, N3 1.231
N3: N2 1.231, C4 1.481
C4: N3 1.481, C5 1.525, H9 1.093, H10 1.085
C5: C4 1.525, B6 1.580, H11 1.095, H12 1.094
B6: C5 1.580, O7 1.361, O8 1.365
O7: B6 1.361, H13 0.960
O8: B6 1.365, H14 0.956

Double bonds: N1=N2, N2=N3

SMILES: [N-]=[N+]=NCCB(O)O

---

{"atoms": ["C", "C", "C", "C", "C", "C", "S", "C", "C", "C", "H", "H", "H", "H", "H", "H", "H", "H", "H", "H", "H", "H", "H", "H"],
 "positions": [[-1.572, 3.741, 1.5], [-1.101, 2.638, 1.37], [-0.524, 1.308, 1.178], [0.928, 1.4, 0.699], [1.529, 0.015, 0.486], [0.694, -0.802, -0.494], [1.489, -2.417, -0.693], [0.568, -3.055, -2.102], [-0.747, -0.902, -0.01], [-1.356, 0.483, 0.191], [-1.989, 4.71, 1.623], [-0.532, 0.792, 2.144], [0.951, 1.962, -0.238], [1.52, 1.963, 1.423], [1.573, -0.518, 1.442], [2.553, 0.1, 0.121], [0.715, -0.308, -1.471], [0.647, -2.376, -2.949], [-0.478, -3.224, -1.858], [1.021, -4.006, -2.371], [-1.352, -1.469, -0.718], [-0.758, -1.453, 0.934], [-1.396, 1.017, -0.763], [-2.382, 0.4, 0.553]]}

Bonds of each atom but hydrogen, with their lengths:
C1: C2 1.206, H11 1.062
C2: C1 1.206, C3 1.462
C3: C2 1.462, C4 1.532, C10 1.532, H12 1.095
C4: C3 1.532, C5 1.525, H13 1.093, H14 1.092
C5: C4 1.525, C6 1.525, H15 1.095, H16 1.090
C6: C5 1.525, S7 1.811, C9 1.523, H17 1.095
S7: C6 1.811, C8 1.800
C8: S7 1.800, H18 1.088, H19 1.087, H20 1.087
C9: C6 1.523, C10 1.526, H21 1.090, H22 1.093
C10: C3 1.532, C9 1.526, H23 1.094, H24 1.091

Triple bond: C1#C2

SMILES: C#C[C@@H]1CC[C@@H](SC)CC1